One bond to hydrogen stretched or pressed, calculated positions (Å) and forces (kcal/mol/Å, ±0.2). Atoms in the order of the SMILES, hydrogens last

molecule	bond	relaxed length (Å)	length (Å)	force on H, away from its neighbour (kcal/mol/Å)	energy above the relaxed shape (kcal/mol)
CC#Cc1ccc(N(C)C)o1	C9–H17	1.088	0.957	148.0	8.5
Cc1ccc(N([SiH3])C(=O)O)cc1	C1–H15	1.090	1.002	86.6	3.5
Nc1ccc([C@H]2CC[C@H](S)C2)cc1	C13–H28	1.082	1.408	-108.3	23.8
CP(C)[C@H]1CCC=C1c1ccc(N)cc1	C3–H20	1.091	0.960	146.3	8.4
C/N=C(/[SiH3])CCC#N	C5–H16	1.090	0.960	146.5	8.4
OC/C(O)=C/Cc1ccccc1	C8–H20	1.082	1.299	-95.2	12.6

## CC#Cc1ccc(N(C)C)o1

atom x y z Fx Fy Fz
C1 3.848 2.407 -2.077 -0.7 0.4 -0.1
C2 2.644 1.955 -1.389 1.0 0.3 -0.4
C3 1.649 1.580 -0.814 -0.5 -0.4 0.1
C4 0.487 1.150 -0.141 -0.5 0.1 0.4
C5 -0.352 1.754 0.741 0.2 0.3 0.0
C6 -1.340 0.788 1.108 0.1 -0.9 -0.3
C7 -1.034 -0.339 0.400 0.1 0.8 0.3
N8 -1.655 -1.561 0.270 1.9 -2.7 -0.5
C9 -2.773 -1.732 1.174 91.4 -104.9 19.6
C10 -0.769 -2.714 0.210 0.4 0.3 -1.1
O11 0.070 -0.148 -0.360 0.0 0.0 0.0
H12 4.544 2.864 -1.376 0.2 0.1 0.2
H13 4.349 1.567 -2.553 0.0 -0.3 -0.1
H14 3.606 3.140 -2.846 0.0 -0.3 0.2
H15 -0.261 2.766 1.092 0.0 0.0 0.0
H16 -2.152 0.912 1.800 -0.2 0.2 -0.1
H17 -3.402 -1.022 1.047 -96.8 110.2 -19.7
H18 -2.463 -1.745 2.226 1.6 -2.1 0.4
H19 -3.265 -2.674 0.944 1.6 -1.4 0.5
H20 0.003 -2.545 -0.533 0.0 -0.1 0.2
H21 -1.353 -3.584 -0.083 0.0 0.4 0.1
H22 -0.294 -2.916 1.177 0.0 0.1 0.4

## Cc1ccc(N([SiH3])C(=O)O)cc1

atom x y z Fx Fy Fz
C1 -1.148 3.109 -1.877 -21.9 6.6 78.3
C2 -0.701 1.889 -1.122 -0.8 -0.4 1.6
C3 -1.601 0.880 -0.786 0.4 0.2 -0.2
C4 -1.186 -0.257 -0.103 0.1 -0.6 0.2
C5 0.152 -0.408 0.242 -0.3 -0.1 -0.4
N6 0.595 -1.557 0.968 0.0 0.2 0.2
Si7 1.291 -1.497 2.587 0.3 -0.4 0.0
C8 0.504 -2.822 0.474 0.5 -0.6 0.8
O9 0.877 -3.789 1.110 -0.4 0.7 -0.7
O10 -0.016 -2.908 -0.762 -0.2 -0.1 -0.4
C11 1.063 0.589 -0.088 0.5 -0.6 0.2
C12 0.635 1.728 -0.758 0.5 0.3 -0.1
H13 -2.229 3.225 -1.831 -0.1 0.1 1.8
H14 -0.691 4.011 -1.472 -0.6 -0.1 1.6
H15 -0.888 3.045 -2.843 22.7 -5.9 -83.4
H16 -2.644 0.987 -1.052 -0.3 0.1 0.1
H17 -1.895 -1.029 0.159 0.0 0.1 0.0
H18 0.468 -2.259 3.536 -0.1 0.1 0.1
H19 2.676 -1.987 2.580 0.0 0.1 0.0
H20 1.265 -0.065 2.926 0.0 0.2 -0.1
H21 -0.003 -3.848 -0.977 0.1 0.1 0.1
H22 2.104 0.469 0.179 -0.3 0.1 0.0
H23 1.352 2.500 -1.005 -0.1 -0.1 0.1

## Nc1ccc([C@H]2CC[C@H](S)C2)cc1

atom x y z Fx Fy Fz
N1 -1.920 0.895 4.253 -1.3 -1.3 0.3
C2 -1.467 0.533 2.979 -0.7 9.9 7.1
C3 -1.586 -0.777 2.523 0.7 -0.6 -1.8
C4 -1.074 -1.140 1.283 -0.2 -1.9 -0.7
C5 -0.429 -0.220 0.461 -0.9 -1.2 1.0
C6 0.145 -0.628 -0.869 0.4 0.2 -0.2
C7 -0.326 0.229 -2.078 -0.5 0.1 -0.1
C8 0.947 0.663 -2.826 -0.4 -0.3 -0.6
C9 2.023 -0.331 -2.385 0.4 0.2 -0.2
S10 1.829 -1.844 -3.384 0.1 -0.1 0.2
C11 1.683 -0.543 -0.916 0.1 -0.8 0.6
C12 -0.318 1.091 0.928 1.8 9.6 1.5
C13 -0.825 1.467 2.163 10.1 86.2 26.3
H14 -2.662 0.310 4.603 0.5 0.1 -0.3
H15 -2.161 1.869 4.339 0.9 -0.1 -0.9
H16 -2.079 -1.517 3.142 0.3 0.8 0.0
H17 -1.181 -2.165 0.947 0.1 0.8 0.3
H18 -0.141 -1.664 -1.053 0.1 0.3 0.2
H19 -0.905 1.090 -1.749 0.0 0.0 -0.1
H20 -0.971 -0.366 -2.722 0.2 0.2 0.2
H21 0.817 0.700 -3.907 0.1 -0.1 0.2
H22 1.258 1.656 -2.500 0.1 0.5 0.2
H23 3.029 0.054 -2.537 -0.2 -0.2 -0.1
H24 2.676 -2.607 -2.684 -0.1 0.1 -0.1
H25 2.163 -1.417 -0.475 -0.2 0.4 -0.2
H26 2.017 0.337 -0.359 0.1 0.0 0.0
H27 0.173 1.839 0.317 -0.2 -0.5 0.0
H28 -0.687 2.797 2.605 -11.2 -102.5 -33.1

## CP(C)[C@H]1CCC=C1c1ccc(N)cc1

atom x y z Fx Fy Fz
C1 -0.217 3.287 -1.911 -0.6 0.2 -0.6
P2 -0.756 2.291 -0.461 1.5 -1.4 0.6
C3 -1.659 0.979 -1.378 111.0 -59.1 60.4
C4 0.863 1.447 -0.094 0.6 0.6 -0.1
C5 1.792 2.424 0.657 0.1 -0.8 -0.2
C6 1.495 2.177 2.144 0.1 -0.5 0.4
C7 1.018 0.752 2.144 0.3 0.7 0.0
C8 0.683 0.331 0.915 -0.3 -0.2 -0.6
C9 0.161 -0.999 0.568 0.6 0.4 -0.1
C10 -0.662 -1.706 1.449 -0.1 -0.2 0.2
C11 -1.143 -2.968 1.135 0.1 -0.3 -0.6
C12 -0.816 -3.571 -0.081 0.4 1.0 0.2
N13 -1.357 -4.809 -0.430 -0.3 -1.2 0.0
C14 0.003 -2.873 -0.970 0.1 0.1 0.3
C15 0.479 -1.610 -0.647 0.1 0.4 -0.3
H16 0.461 4.078 -1.595 0.1 0.2 0.1
H17 0.282 2.670 -2.661 0.2 -0.1 -0.1
H18 -1.088 3.757 -2.368 0.2 0.0 0.3
H19 -2.006 0.205 -0.696 2.4 -0.7 0.8
H20 -2.426 1.380 -1.793 -116.8 61.7 -63.0
H21 -1.041 0.517 -2.150 1.9 -1.0 1.2
H22 1.298 1.106 -1.038 -0.3 0.1 0.5
H23 1.652 3.464 0.364 -0.1 0.2 0.0
H24 2.828 2.154 0.447 -0.1 0.0 0.0
H25 2.371 2.333 2.774 -0.1 0.1 0.0
H26 0.710 2.846 2.509 -0.2 0.1 0.0
H27 0.947 0.147 3.037 -0.1 -0.2 0.3
H28 -0.947 -1.249 2.388 0.0 0.1 0.0
H29 -1.792 -3.486 1.829 -0.4 -0.2 0.3
H30 -1.592 -5.393 0.356 0.0 0.2 -0.3
H31 -0.821 -5.318 -1.114 0.0 0.2 0.3
H32 0.265 -3.322 -1.920 0.0 -0.2 -0.2
H33 1.117 -1.096 -1.354 -0.3 -0.3 0.3

## C/N=C(/[SiH3])CCC#N

atom x y z Fx Fy Fz
C1 1.130 -1.283 -1.618 0.6 0.4 -0.7
N2 0.924 0.148 -1.471 0.5 0.0 -0.6
C3 0.053 0.610 -0.655 1.1 -1.4 -0.2
Si4 -0.090 2.487 -0.577 0.0 0.3 -0.2
C5 -0.839 -0.214 0.258 110.1 -77.3 -38.6
C6 -0.064 -0.627 1.518 1.7 -1.7 -1.1
C7 -0.906 -1.381 2.445 -0.5 -0.4 0.9
N8 -1.594 -1.977 3.160 0.6 0.6 -0.8
H9 1.061 -1.527 -2.677 0.0 0.2 0.4
H10 2.149 -1.510 -1.306 0.0 0.1 0.0
H11 0.441 -1.921 -1.063 -0.5 -0.2 0.4
H12 -1.412 2.885 -1.103 0.0 0.1 0.0
H13 -0.034 2.901 0.842 0.0 0.0 0.1
H14 0.993 3.115 -1.344 0.0 -0.1 -0.1
H15 -1.220 -1.100 -0.248 2.2 -1.0 -0.5
H16 -1.601 0.307 0.520 -115.8 80.2 40.2
H17 0.795 -1.242 1.250 0.0 0.1 0.6
H18 0.317 0.255 2.032 -0.1 0.3 0.3

## OC/C(O)=C/Cc1ccccc1

atom x y z Fx Fy Fz
O1 2.811 1.052 3.360 -0.2 0.0 -0.1
C2 1.500 1.036 2.795 -0.1 0.5 0.3
C3 1.475 0.239 1.530 -0.3 -0.5 -0.2
O4 2.512 0.509 0.681 0.0 -0.1 -0.4
C5 0.513 -0.625 1.203 -0.4 0.2 0.2
C6 0.438 -1.344 -0.112 0.9 0.9 0.5
C7 -0.594 -0.724 -1.024 -0.1 -6.5 3.3
C8 -1.784 -1.381 -1.326 -13.5 -76.6 31.4
C9 -2.739 -0.784 -2.145 -3.4 -5.3 1.1
C10 -2.511 0.480 -2.672 1.2 0.4 0.5
C11 -1.323 1.145 -2.376 -0.3 0.7 -0.4
C12 -0.374 0.548 -1.558 -1.7 -0.1 -0.7
H13 3.001 0.170 3.689 0.0 -0.1 -0.1
H14 0.757 0.658 3.497 0.1 0.1 -0.1
H15 1.277 2.081 2.579 0.1 -0.2 0.2
H16 3.202 0.925 1.209 0.2 0.2 0.2
H17 -0.299 -0.755 1.907 0.4 0.0 -0.2
H18 0.187 -2.392 0.055 -0.5 -0.1 -0.4
H19 1.416 -1.309 -0.590 0.2 0.0 -0.1
H20 -2.000 -2.566 -0.839 16.0 86.9 -35.5
H21 -3.659 -1.307 -2.370 0.7 0.6 0.0
H22 -3.251 0.947 -3.307 0.0 -0.5 0.1
H23 -1.139 2.129 -2.784 0.1 -0.2 0.0
H24 0.546 1.066 -1.322 0.5 -0.2 0.3